**Computed acidities (gas phase, 298.15 K, ±0.5 kcal/mol)**

NC(=O)C1CCC1NO

ion formed	atom	deprotonation enthalpy (kcal/mol)
[NH-]C(=O)C1CCC1NO	N	353.1
NC(=O)[C-]1CCC1NO	C	367.5
NC(=O)C1CCC1[N-]O	N	369.8

NC(=O)C1CCCCS1

ion formed	atom	deprotonation enthalpy (kcal/mol)
[NH-]C(=O)C1CCCCS1	N	358.0
NC(=O)[C-]1CCCCS1	C	364.5